**Bond dissociation enthalpies (calculated, isolated molecules, 298.15 K, from a machine-learned potential, ±0.6 kcal/mol)**

COc1ccc(CN=CBr)cc1

bond	radicals formed	bond dissociation enthalpy (kcal/mol)
C-O	methyl radical, [CH3] + [O]c1ccc(CN=CBr)cc1	64.4
C-O	methoxy radical, C[O] + BrC=NCc1cc[c]cc1	102.0
C-C	COc1cc[c]cc1 + [CH2]N=CBr	91.5
C-N	[CH2]c1ccc(OC)cc1 + [N]=CBr	66.1
C-Br	[CH]=NCc1ccc(OC)cc1 + bromine atom, [Br]	72.9
C-H	[CH2]Oc1ccc(CN=CBr)cc1 + hydrogen atom, [H]	97.7
C-H	COc1[c]cc(CN=CBr)cc1 + hydrogen atom, [H]	112.8
C-H	COc1c[c]c(CN=CBr)cc1 + hydrogen atom, [H]	113.0
C-H	COc1ccc([CH]N=CBr)cc1 + hydrogen atom, [H]	76.6
C-H	COc1ccc(CN=[C]Br)cc1 + hydrogen atom, [H]	97.9

COc1ccc(CN=CCF)cc1

bond	radicals formed	bond dissociation enthalpy (kcal/mol)
C-O	methyl radical, [CH3] + [O]c1ccc(CN=CCF)cc1	64.4
C-O	methoxy radical, C[O] + FCC=NCc1cc[c]cc1	101.9
C-C	COc1cc[c]cc1 + [CH2]N=CCF	91.1
C-N	[CH2]c1ccc(OC)cc1 + [N]=CCF	63.3
C-C	[CH]=NCc1ccc(OC)cc1 + [CH2]F	90.1
C-F	[CH2]C=NCc1ccc(OC)cc1 + fluorine atom, [F]	99.4
C-H	[CH2]Oc1ccc(CN=CCF)cc1 + hydrogen atom, [H]	97.6
C-H	COc1[c]cc(CN=CCF)cc1 + hydrogen atom, [H]	112.6
C-H	COc1c[c]c(CN=CCF)cc1 + hydrogen atom, [H]	112.4
C-H	COc1ccc([CH]N=CCF)cc1 + hydrogen atom, [H]	76.4
C-H	COc1ccc(CN=[C]CF)cc1 + hydrogen atom, [H]	97.6
C-H	COc1ccc(CN=C[CH]F)cc1 + hydrogen atom, [H]	87.4

COc1ccc(CN=Cc2cccs2)cc1

bond	radicals formed	bond dissociation enthalpy (kcal/mol)
C-O	methyl radical, [CH3] + [O]c1ccc(CN=Cc2cccs2)cc1	63.8
C-O	methoxy radical, C[O] + [c]1ccc(CN=Cc2cccs2)cc1	101.7
C-C	COc1cc[c]cc1 + [CH2]N=Cc1cccs1	85.7
C-N	[CH2]c1ccc(OC)cc1 + [N]=Cc1cccs1	65.0
C-C	[CH]=NCc1ccc(OC)cc1 + [c]1cccs1	112.0
C-H	[CH2]Oc1ccc(CN=Cc2cccs2)cc1 + hydrogen atom, [H]	97.5
C-H	COc1[c]cc(CN=Cc2cccs2)cc1 + hydrogen atom, [H]	112.3
C-H	COc1c[c]c(CN=Cc2cccs2)cc1 + hydrogen atom, [H]	112.3
C-H	COc1ccc([CH]N=Cc2cccs2)cc1 + hydrogen atom, [H]	72.0
C-H	COc1ccc(CN=[C]c2cccs2)cc1 + hydrogen atom, [H]	97.5
C-H	COc1ccc(CN=Cc2[c]ccs2)cc1 + hydrogen atom, [H]	115.7
C-H	COc1ccc(CN=Cc2c[c]cs2)cc1 + hydrogen atom, [H]	115.5
C-H	COc1ccc(CN=Cc2cc[c]s2)cc1 + hydrogen atom, [H]	117.3